Enthalpies of isomers (computed, isolated molecules, 298.15 K)

C9H16 (±1.7 kJ/mol):

| isomer | enthalpy above the lowest of these (kJ/mol) |
| --- | --- |
| C[C@@H](CC1CC1)C1CC1 | 82.1 |
| C#C[C@@H](C)CCC(C)C | 69.3 |
| C#CC[C@@H](C)C(C)(C)C | 68.0 |
| C#C[C@@H](C)CC(C)(C)C | 66.7 |
| C=CCC[C@@H](C)C1CC1 | 57.5 |
| CC=C=CCC(C)(C)C | 52.1 |
| C=CC/C=C(\C)C(C)C | 20.7 |
| C=C/C=C(\C)C(C)(C)C | 0.0 |

C7H17N3O2 (±0.9 kJ/mol):

| isomer | enthalpy above the lowest of these (kJ/mol) |
| --- | --- |
| CO[C@@H]1C[C@H](NN)CCN1CO | 3.7 |
| CO[C@@H]1C[C@@H](NN)CCN1CO | 0.0 |

C5H7NO4 (±1.9 kJ/mol):

| isomer | enthalpy above the lowest of these (kJ/mol) |
| --- | --- |
| O=C[C@@H]1CO[C@@H]([N+](=O)[O-])C1 | 382.8 |
| C=NOC(=O)COC(C)=O | 208.8 |
| CC(=O)O/N=C\CC(=O)O | 148.7 |
| O=CCNC(=O)OCC=O | 95.0 |
| NC(=O)[C@@H](O)C(=O)CC=O | 51.8 |
| O=C(O)C[C@@H]1CN1C(=O)O | 47.8 |
| NC(=O)CC(=O)OCC=O | 27.8 |
| N[C@@H]1C(=O)OC[C@@H]1C(=O)O | 0.0 |

C5H7N3O (±0.8 kJ/mol):

| isomer | enthalpy above the lowest of these (kJ/mol) |
| --- | --- |
| N#CC/C=N\CC(N)=O | 10.5 |
| N#CC/C=N/CC(N)=O | 0.0 |

C16H13NS (±3 kJ/mol):

| isomer | enthalpy above the lowest of these (kJ/mol) |
| --- | --- |
| Sc1ccc2ccc(Cc3ccccc3)nc2c1 | 11.5 |
| CSc1ccc2ccc(-c3ccccc3)nc2c1 | 8.8 |
| CSc1ccc2ccc(-c3ccccc3)cc2n1 | 0.0 |

C8H14O2 (±0.8 kJ/mol):

| isomer | enthalpy above the lowest of these (kJ/mol) |
| --- | --- |
| CC(=O)[C@@H]1C[C@@H](C)CCO1 | 6.3 |
| CC(=O)[C@@H]1C[C@H](C)CCO1 | 0.0 |